Computed bonds broken and formed (isolated molecules, 298.15 K, bond dissociation enthalpies in kJ/mol, ±2 kJ/mol):

CP(C)CS(C)(=O)=O + hydrogen sulfide (S) → CS(=O)(=O)CS + CPC; broken C-P in CP(C)CS(C)(=O)=O 323.4, S-H in hydrogen sulfide (S) 380.5; formed C-S in CS(=O)(=O)CS 322.5, P-H in CPC 335.3; ΔH 703.9 - 657.8 = 46.1 kJ/mol